Conformers of CC(C)/C=C/C=N/S(C)(=O)=O (computed, gas phase, atoms numbered as in the SMILES, hydrogens last, ±0.4 kJ/mol):

| conformer | shape | relative energy (kJ/mol) |
| --- | --- | --- |
| 1 | C1-C2-C4-C5 121°; C4-C5-C6-N7 179°; C6-N7-S8-C9 -128° | 0.00 |
| 2 | C1-C2-C4-C5 1°; C4-C5-C6-N7 -180°; C6-N7-S8-C9 -129° | 0.03 |
| 3 | C1-C2-C4-C5 119°; C4-C5-C6-N7 -180°; C6-N7-S8-C9 180° | 4.47 |
| 4 | C1-C2-C4-C5 -121°; C4-C5-C6-N7 -10°; C6-N7-S8-C9 128° | 10.06 |
| 5 | C1-C2-C4-C5 119°; C4-C5-C6-N7 0°; C6-N7-S8-C9 -180° | 16.30 |